Geometry and vibrations of O=C(O)[C@H]1CC[C@H](CF)C1=O, C7H9FO3 (computed, gas phase, Å, at the energy minimum):

20
O=C(O)[C@H]1CC[C@H](CF)C1=O C7H9FO3
H -1.466 -0.989 1.836
C 0.637 -0.665 1.295
H -3.263 -0.276 -0.448
C 1.222 -0.134 -0.010
H 0.728 0.103 2.064
C -1.225 0.242 0.040
H -2.479 0.834 -1.606
C 0.073 0.619 -0.656
O 3.260 0.503 1.051
H -0.931 -1.857 0.398
H -1.509 1.116 0.638
C -2.331 -0.023 -0.952
O 0.175 1.400 -1.577
C 2.520 0.645 0.119
H 1.155 -1.549 1.654
H 2.015 1.557 -1.465
C -0.835 -0.923 0.953
O 2.801 1.472 -0.894
F -1.975 -1.105 -1.746
H 1.428 -0.968 -0.693

Vibrational wavenumbers, cm⁻¹: 39, 76, 105, 135, 198, 230, 278, 292, 406, 423, 509, 550, 579, 622, 695, 741, 770, 790, 884, 914, 920, 975, 982, 998, 1060, 1105, 1146, 1176, 1186, 1190, 1235, 1267, 1282, 1305, 1308, 1336, 1356, 1377, 1420, 1434, 1503, 1512, 1515, 1781, 1840, 3014, 3029, 3064, 3069, 3071, 3124, 3130, 3144, 3564
Zero-point energy: 417 kJ/mol
Entropy at 298.15 K (vibrations below 60 cm^-1 counted as 60): 415.4 J/(mol K)
Rotational constants (GHz): 2.134, 0.742, 0.606